Calculated conformers (isolated molecules, atoms numbered as in the SMILES, hydrogens last, machine-learned potential, ±0.4 kJ/mol):

**N#C[C@H]1CCC[C@H]1OC(F)(F)F**

conformer,shape,relative energy (kJ/mol)
1,C6-C7-O8-C9 -102°; C7-O8-C9-F10 177°,0.0
2,C6-C7-O8-C9 -156°; C7-O8-C9-F10 -178°,1.0
3,C6-C7-O8-C9 -88°; C7-O8-C9-F10 177°,3.4
4,C6-C7-O8-C9 39°; C7-O8-C9-F10 -81°,19.1
5,C6-C7-O8-C9 60°; C7-O8-C9-F10 -168°,23.1

**N#C[C@H]1CCC[C@@H]1OC(F)(F)F**

conformer,shape,relative energy (kJ/mol)
1,C6-C7-O8-C9 101°; C7-O8-C9-F10 63°,0.0
2,C6-C7-O8-C9 154°; C7-O8-C9-F10 -63°,0.5
3,C6-C7-O8-C9 87°; C7-O8-C9-F10 -180°,4.0
4,C6-C7-O8-C9 -42°; C7-O8-C9-F10 -163°,14.1
5,C6-C7-O8-C9 -78°; C7-O8-C9-F10 41°,15.4

**N#C[C@H]1CCC[C@@]2(C(F)F)CCCCCC[C@@H]12**

conformer,shape,relative energy (kJ/mol)
1,C6-C7-C8-F9 64°; C2 on C3 equatorial; C8 on C7 axial; C11 on C7 equatorial; C16 on C17 axial,0.0
2,C6-C7-C8-F9 -179°; C2 on C3 equatorial; C8 on C7 axial; C11 on C7 equatorial; C16 on C17 axial,4.4
3,C6-C7-C8-F9 -53°; C2 on C3 equatorial; C8 on C7 axial; C11 on C7 equatorial; C16 on C17 axial,8.0
4,C6-C7-C8-F9 58°; C2 on C3 equatorial; C8 on C7 axial; C11 on C7 equatorial; C16 on C17 axial,11.8
5,C6-C7-C8-F9 -62°; C2 on C3 axial; C8 on C7 equatorial; C11 on C7 axial; C16 on C17 equatorial,18.9

**N#C[C@H]1CCC[C@H]2CC[C@H]2C1**

conformer,shape,relative energy (kJ/mol)
1,differs in other angles,0.0
2,differs in other angles,0.3
3,differs in other angles,7.2
4,differs in other angles,10.4
5,differs in other angles,16.0